**Calculated bonds broken and formed (gas phase, 298.15 K, bond dissociation enthalpies in kJ/mol, from a machine-learned potential, ±2 kJ/mol)**

O=CCOC(=O)OCCc1ccccc1 + chlorine (ClCl) → chloromethylbenzene (ClCc1ccccc1) + O=CCOC(=O)OCCl: ΔH -71 kJ/mol
  broken: C-C in O=CCOC(=O)OCCc1ccccc1 334, Cl-Cl in chlorine (ClCl) 242
  formed: C-Cl in chloromethylbenzene (ClCc1ccccc1) 300, C-Cl in O=CCOC(=O)OCCl 347

CC(=O)NC1CCN(F)C1 + hydrogen sulfide (S) → FN1CCC(S)C1 + acetamide (CC(N)=O): ΔH 9 kJ/mol
  broken: C-N in CC(=O)NC1CCN(F)C1 397, S-H in hydrogen sulfide (S) 380
  formed: C-S in FN1CCC(S)C1 301, N-H in acetamide (CC(N)=O) 467

O=C(O)CP + methane (C) → CPCC(=O)O + hydrogen ([H][H]): ΔH 34 kJ/mol
  broken: P-H in O=C(O)CP 344, C-H in methane (C) 438
  formed: P-C in CPCC(=O)O 313, H-H in hydrogen ([H][H]) 435